Computed conformers (isolated molecules, atoms numbered as in the SMILES, hydrogens last, from a machine-learned potential, ±0.1 kcal/mol)

**C[C@@H](CS)S(C)(=O)=O**

conformer,shape,ΔE (kcal/mol)
1,C1-C2-C3-S4 -68°; C2-C3-S4-H15 -74°; C1-C2-S5-C6 60°,0.00
2,C1-C2-C3-S4 63°; C2-C3-S4-H15 84°; C1-C2-S5-C6 -40°,0.20
3,C1-C2-C3-S4 -67°; C2-C3-S4-H15 -72°; C1-C2-S5-C6 -61°,0.41
4,C1-C2-C3-S4 -67°; C2-C3-S4-H15 75°; C1-C2-S5-C6 170°,0.45
5,C1-C2-C3-S4 -67°; C2-C3-S4-H15 73°; C1-C2-S5-C6 -59°,0.51

**C[S@@](=O)[C@H]1CC[C@@H]([Si](C)(C)C)CC1**

conformer,shape,ΔE (kcal/mol)
1,C1-S2-C4-C5 76°; C6-C7-Si8-C9 -177°; S2 on C4 axial; Si8 on C7 equatorial,0.00
2,C1-S2-C4-C5 163°; C6-C7-Si8-C9 61°; S2 on C4 axial; Si8 on C7 equatorial,1.17
3,C1-S2-C4-C5 65°; C6-C7-Si8-C9 -64°,3.76
4,C1-S2-C4-C5 66°; C6-C7-Si8-C9 176°,3.79
5,C1-S2-C4-C5 -56°; C6-C7-Si8-C9 63°; S2 on C4 axial; Si8 on C7 equatorial,3.79

**O=C[SiH2]Cc1cccs1**

conformer,shape,ΔE (kcal/mol)
1,O1-C2-Si3-C4 -18°; C2-Si3-C4-C5 -71°; Si3-C4-C5-C6 85°,0.00
2,O1-C2-Si3-C4 2°; C2-Si3-C4-C5 -179°; Si3-C4-C5-C6 -82°,0.81
3,O1-C2-Si3-C4 97°; C2-Si3-C4-C5 54°; Si3-C4-C5-C6 80°,1.23

**S[C@@H]1CO1**

conformer,shape,ΔE (kcal/mol)
1,H5-S1-C2-C3 20°,0.00
2,H5-S1-C2-C3 -100°,1.00